Reaction energies (calculated, isolated molecules, 298.15 K, ±4 kJ/mol):

| reaction | type | reaction enthalpy (kJ/mol) |
| --- | --- | --- |
| CC#CC1CCC(c2ccco2)CC1 + ClCl (chlorine) → CC#CC1CCC(c2cc(Cl)co2)CC1 + Cl (hydrogen chloride) | chlorination of the aromatic ring | -110.4 |
| CN(C)CC(O)CCc1ccccc1 + ClCl (chlorine) → CN(C)CC(O)CCc1ccccc1Cl + Cl (hydrogen chloride) | chlorination of the aromatic ring | -130.5 |
| CC(=O)C=C(CC(C)=O)C1CC1 + [H][H] (hydrogen) → CC(=O)CC(CC(C)=O)C1CC1 | hydrogenation of the C=C bond | -102.9 |